Calculated reaction thermochemistry (gas phase, 298.15 K, machine-learned potential, ±3 kJ/mol)

reaction: type, ΔH (kJ/mol), Gibbs energy of reaction (kJ/mol)
Oc1cnncn1 + ClCl → Oc1cnnc(Cl)n1 + Cl: chlorination of the aromatic ring, -118, -116
Oc1cnncn1 + O[N+](=O)[O-] → O=[N+]([O-])c1nncc(O)n1 + O: nitration of the aromatic ring with nitric acid, -89, -84
Oc1cnncn1 + ClCl → Oc1ncnnc1Cl + Cl: chlorination of the aromatic ring, -113, -111
Oc1cnncn1 + O[N+](=O)[O-] → O=[N+]([O-])c1nncnc1O + O: nitration of the aromatic ring with nitric acid, -96, -90
Oc1cnnn1C(F)F + ClCl → Oc1cnnn1C(F)(F)Cl + Cl: chlorination of a saturated carbon, -93, -89
Oc1cnnn1C(F)F + O[N+](=O)[O-] → O=[N+]([O-])c1nnn(C(F)F)c1O + O: nitration of the aromatic ring with nitric acid, -122, -114
Oc1cnnn1C(F)F + ClCl → Oc1c(Cl)nnn1C(F)F + Cl: chlorination of the aromatic ring, -110, -108
Oc1cnnnc1 + ClCl → Oc1cnnnc1Cl + Cl: chlorination of the aromatic ring, -129, -126
Oc1cnnnc1 + O[N+](=O)[O-] → O=[N+]([O-])c1nnncc1O + O: nitration of the aromatic ring with nitric acid, -116, -109